## Conformers, computed (gas phase, atoms numbered as in the SMILES, hydrogens last, machine-learned potential, ±0.4 kJ/mol)

### C#C[C@H]1C[C@H](CCNC)[C@@H]2CCCN[C@@]12Br

conformer	shape	ΔE (kJ/mol)
1	C4-C5-C6-C7 62°; C5-C6-C7-N8 54°; C6-C7-N8-C9 70°; C5 on C10 equatorial; Br16 on C15 axial; C3 on C15 equatorial	0.00
2	C4-C5-C6-C7 61°; C5-C6-C7-N8 63°; C6-C7-N8-C9 178°; C5 on C10 equatorial; Br16 on C15 axial; C3 on C15 equatorial	0.87
3	C4-C5-C6-C7 66°; C5-C6-C7-N8 180°; C6-C7-N8-C9 -177°; C5 on C10 equatorial; Br16 on C15 axial; C3 on C15 equatorial	0.90
4	C4-C5-C6-C7 166°; C5-C6-C7-N8 -55°; C6-C7-N8-C9 -177°; C5 on C10 equatorial; Br16 on C15 axial; C3 on C15 equatorial	4.05
5	C4-C5-C6-C7 161°; C5-C6-C7-N8 -176°; C6-C7-N8-C9 77°; C5 on C10 equatorial; Br16 on C15 axial; C3 on C15 equatorial	9.00

### C#C[C@H]1C[C@H](CO)CC[C@H]1/C(=N/c1ccccn1)SC

conformer	shape	ΔE (kJ/mol)
1	C4-C5-C6-O7 -61°; C5-C6-O7-H28 -71°; C9-C10-C11-N12 17°; C11-N12-C13-C14 70°; C10-C11-S19-C20 -149°; C2 on C3 axial; C6 on C5 equatorial; C11 on C10 equatorial	0.00
2	C4-C5-C6-O7 -63°; C5-C6-O7-H28 73°; C9-C10-C11-N12 -160°; C11-N12-C13-C14 -69°; C10-C11-S19-C20 152°; C2 on C3 axial; C6 on C5 equatorial; C11 on C10 equatorial	6.69
3	C4-C5-C6-O7 178°; C5-C6-O7-H28 -64°; C9-C10-C11-N12 14°; C11-N12-C13-C14 -107°; C10-C11-S19-C20 88°; C2 on C3 axial; C6 on C5 equatorial; C11 on C10 equatorial	7.62
4	C4-C5-C6-O7 175°; C5-C6-O7-H28 67°; C9-C10-C11-N12 14°; C11-N12-C13-C14 -105°; C10-C11-S19-C20 88°; C2 on C3 axial; C6 on C5 equatorial; C11 on C10 equatorial	8.37
5	C4-C5-C6-O7 -66°; C5-C6-O7-H28 180°; C9-C10-C11-N12 52°; C11-N12-C13-C14 68°; C10-C11-S19-C20 -152°; C2 on C3 equatorial; C6 on C5 axial; C11 on C10 axial	16.42

### C#C[C@H]1C[C@H](CO)CC[C@@H]1/C(=N\c1ccccn1)SC

conformer	shape	ΔE (kJ/mol)
1	C4-C5-C6-O7 62°; C5-C6-O7-H28 65°; C9-C10-C11-N12 106°; C11-N12-C13-C14 127°; C10-C11-S19-C20 176°	0.00
2	C4-C5-C6-O7 174°; C5-C6-O7-H28 -62°; C9-C10-C11-N12 136°; C11-N12-C13-C14 -129°; C10-C11-S19-C20 -172°	1.12
3	C4-C5-C6-O7 59°; C5-C6-O7-H28 -177°; C9-C10-C11-N12 -83°; C11-N12-C13-C14 -119°; C10-C11-S19-C20 -175°	3.46
4	C4-C5-C6-O7 61°; C5-C6-O7-H28 179°; C9-C10-C11-N12 -28°; C11-N12-C13-C14 -112°; C10-C11-S19-C20 177°; C2 on C3 axial; C6 on C5 equatorial; C11 on C10 axial	5.86
5	C4-C5-C6-O7 64°; C5-C6-O7-H28 -179°; C9-C10-C11-N12 -85°; C11-N12-C13-C14 -125°; C10-C11-S19-C20 -175°	6.33

### C#C[C@H]1C[C@H](Cl)[C@H](CCCc2ccnnc2)[C@@H]1CN

conformer	shape	ΔE (kJ/mol)
1	C5-C7-C8-C9 57°; C7-C8-C9-C10 177°; C8-C9-C10-C11 -180°; C9-C10-C11-C12 -88°; C7-C17-C18-N19 171°	0.00
2	C5-C7-C8-C9 55°; C7-C8-C9-C10 -178°; C8-C9-C10-C11 60°; C9-C10-C11-C12 61°; C7-C17-C18-N19 -75°	0.32
3	C5-C7-C8-C9 58°; C7-C8-C9-C10 177°; C8-C9-C10-C11 -62°; C9-C10-C11-C12 109°; C7-C17-C18-N19 172°	0.41
4	C5-C7-C8-C9 55°; C7-C8-C9-C10 79°; C8-C9-C10-C11 -67°; C9-C10-C11-C12 -67°; C7-C17-C18-N19 76°	4.51
5	C5-C7-C8-C9 52°; C7-C8-C9-C10 61°; C8-C9-C10-C11 176°; C9-C10-C11-C12 93°; C7-C17-C18-N19 76°	6.59

### C#C[C@H]1C[C@H](Cl)[C@@H](CCCc2ccnnc2)[C@@H]1CN

conformer	shape	ΔE (kJ/mol)
1	C5-C7-C8-C9 -173°; C7-C8-C9-C10 67°; C8-C9-C10-C11 63°; C9-C10-C11-C12 -95°; C7-C17-C18-N19 179°	0.00
2	C5-C7-C8-C9 -75°; C7-C8-C9-C10 173°; C8-C9-C10-C11 -67°; C9-C10-C11-C12 -75°; C7-C17-C18-N19 63°	0.03
3	C5-C7-C8-C9 -71°; C7-C8-C9-C10 -59°; C8-C9-C10-C11 -51°; C9-C10-C11-C12 114°; C7-C17-C18-N19 -66°	0.84
4	C5-C7-C8-C9 -176°; C7-C8-C9-C10 177°; C8-C9-C10-C11 180°; C9-C10-C11-C12 -96°; C7-C17-C18-N19 64°	2.51
5	C5-C7-C8-C9 -176°; C7-C8-C9-C10 63°; C8-C9-C10-C11 56°; C9-C10-C11-C12 -106°; C7-C17-C18-N19 180°	3.57

### C#C[C@H]1C[C@](F)(B(O)O)[C@]2(C#C)S[C@@H](Oc3nccs3)C[C@@H]12

conformer	shape	ΔE (kJ/mol)
1	C4-C5-B7-O8 -43°; C5-B7-O8-H27 180°; C5-B7-O9-H28 0°; S13-C14-O15-C16 -69°; C14-O15-C16-N17 -3°	0.00
2	C4-C5-B7-O8 -32°; C5-B7-O8-H27 -178°; C5-B7-O9-H28 179°; S13-C14-O15-C16 -69°; C14-O15-C16-N17 -5°	26.12